## Computed effects of one substituent (gas phase, 298.15 K, ±0.6 kcal/mol)

### Bond dissociation enthalpy

substituent	molecule	product	bond dissociation enthalpy (kcal/mol)
4-methylphenyl	Cc1ccc(CC(=O)CC2CCC2)cc1	Cc1ccc(CC(=O)[CH]C2CCC2)cc1 + [H]	91.4
hydroxy	O=C(CO)CC1CCC1	O=C([CH]C1CCC1)CO + [H]	90.8
H	(2-oxopropyl)cyclobutane, CC(=O)CC1CCC1	CC(=O)[CH]C1CCC1 + [H]	91.3
carbamoyl	NC(=O)CC(=O)CC1CCC1	NC(=O)CC(=O)[CH]C1CCC1 + [H]	90.5
methoxy	COCC(=O)CC1CCC1	COCC(=O)[CH]C1CCC1 + [H]	90.3
difluoromethyl	O=C(CC(F)F)CC1CCC1	O=C([CH]C1CCC1)CC(F)F + [H]	90.6

substituent,molecule,product,bond dissociation enthalpy (kcal/mol)
phenyl,c1ccc(CCCCc2ccccc2)cc1,[CH](CCc1ccccc1)Cc1ccccc1 + [H],98.0
cyano,N#CCCCCc1ccccc1,N#CCC[CH]Cc1ccccc1 + [H],99.6
isopropyl,CC(C)CCCCc1ccccc1,CC(C)CC[CH]Cc1ccccc1 + [H],98.9
dimethylamino,CN(C)CCCCc1ccccc1,CN(C)CC[CH]Cc1ccccc1 + [H],99.1
acetyl,CC(=O)CCCCc1ccccc1,CC(=O)CC[CH]Cc1ccccc1 + [H],98.3
carboxy,O=C(O)CCCCc1ccccc1,O=C(O)CC[CH]Cc1ccccc1 + [H],99.0
mercapto,SCCCCc1ccccc1,SCC[CH]Cc1ccccc1 + [H],98.6
methylsulfonyl,CS(=O)(=O)CCCCc1ccccc1,CS(=O)(=O)CC[CH]Cc1ccccc1 + [H],98.6
hydroxy,OCCCCc1ccccc1,OCC[CH]Cc1ccccc1 + [H],98.3
fluoro,FCCCCc1ccccc1,FCC[CH]Cc1ccccc1 + [H],99.5
amino,NCCCCc1ccccc1,NCC[CH]Cc1ccccc1 + [H],98.6
chloro,ClCCCCc1ccccc1,ClCC[CH]Cc1ccccc1 + [H],99.3

### Proton affinity

substituent,molecule,product,proton affinity (kcal/mol)
cyclobutyl,N=C(CC1CCC1)C(N)=O,NC(=O)C(=[NH2+])CC1CCC1,219.8
dimethylamino,CN(C)CC(=N)C(N)=O,CN(C)CC(=[NH2+])C(N)=O,220.2
methyl,CCC(=N)C(N)=O,CCC(=[NH2+])C(N)=O,216.8
H,CC(=N)C(N)=O,CC(=[NH2+])C(N)=O,214.4
carbamoyl,N=C(CC(N)=O)C(N)=O,NC(=O)CC(=[NH2+])C(N)=O,218.5
acetamido,CC(=O)NCC(=N)C(N)=O,CC(=O)NCC(=[NH2+])C(N)=O,218.3